Loss of hydrogen bromide by substituent, computed (gas phase, 298.15 K, ±0.5 kcal/mol)

substituent: molecule | product | reaction enthalpy (kcal/mol)
amino: NCC(Br)OC(F)(F)F | NC=COC(F)(F)F + Br | 11.6
formyl: O=CCC(Br)OC(F)(F)F | O=CC=COC(F)(F)F + Br | 12.0
methyl: CCC(Br)OC(F)(F)F | CC=COC(F)(F)F + Br | 15.4
nitro: O=[N+]([O-])CC(Br)OC(F)(F)F | O=[N+]([O-])C=COC(F)(F)F + Br | 16.3
H: CC(Br)OC(F)(F)F | C=COC(F)(F)F + Br | 17.4
trifluoromethoxy: FC(F)(F)OCC(Br)OC(F)(F)F | FC(F)(F)OC=COC(F)(F)F + Br | 17.5